Vibrations (computed, isolated molecules, harmonic)

**C#CC[C@@H](OC(C)=O)c1ccc(C#N)cc1, C13H11NO2**

Vibrational wavenumbers, cm⁻¹: 23, 36, 48, 55, 84, 90, 97, 133, 179, 209, 233, 271, 308, 334, 357, 405, 436, 468, 527, 541, 556, 578, 605, 651, 652, 666, 680, 708, 752, 819, 851, 853, 902, 973, 977, 989, 990, 1003, 1040, 1070, 1072, 1101, 1129, 1198, 1212, 1221, 1237, 1269, 1310, 1317, 1334, 1369, 1397, 1413, 1450, 1480, 1483, 1488, 1549, 1618, 1663, 1808, 2183, 2281, 3055, 3066, 3093, 3109, 3142, 3184, 3186, 3194, 3210, 3212, 3462
Zero-point energy: 5.619 eV
Entropy at 298.15 K (vibrations below 60 cm^-1 counted as 60): 531.8 J/(mol K)
Rotational constants (GHz): 0.703, 0.358, 0.273

**C#CC[C@@H]([SiH3])OC(C)=O, C6H10O2Si**

Vibrational wavenumbers, cm⁻¹: 40, 65, 84, 88, 127, 174, 227, 263, 333, 337, 352, 445, 507, 588, 619, 638, 648, 662, 681, 748, 885, 925, 958, 964, 974, 990, 1011, 1066, 1074, 1083, 1179, 1280, 1312, 1328, 1383, 1415, 1481, 1488, 1493, 1781, 2178, 2239, 2264, 2291, 3048, 3067, 3082, 3103, 3144, 3183, 3464
Zero-point energy: 3.891 eV
Entropy at 298.15 K (vibrations below 60 cm^-1 counted as 60): 437.4 J/(mol K)
Rotational constants (GHz): 2.579, 0.843, 0.726

**C#CCC[C@@H](OC(C)=O)[C@H]1CO1, C9H12O3**

Vibrational wavenumbers, cm⁻¹: 27, 47, 59, 80, 90, 93, 158, 168, 235, 269, 292, 337, 365, 428, 487, 560, 598, 626, 646, 654, 689, 781, 812, 874, 898, 914, 968, 987, 1016, 1034, 1049, 1072, 1095, 1125, 1143, 1169, 1174, 1234, 1251, 1277, 1294, 1329, 1364, 1398, 1410, 1420, 1448, 1479, 1484, 1487, 1488, 1536, 1804, 2174, 3054, 3059, 3065, 3085, 3100, 3112, 3123, 3129, 3139, 3182, 3220, 3463
Zero-point energy: 5.308 eV
Entropy at 298.15 K (vibrations below 60 cm^-1 counted as 60): 481.0 J/(mol K)
Rotational constants (GHz): 1.108, 0.743, 0.544

**C#CCC[C@@H](OC(C)=O)S(C)(=O)=O, C8H12O4S**

Vibrational wavenumbers, cm⁻¹: 22, 42, 57, 65, 91, 93, 154, 155, 212, 217, 247, 253, 282, 301, 337, 349, 425, 478, 508, 537, 568, 602, 646, 653, 661, 755, 786, 833, 896, 904, 969, 979, 984, 1033, 1040, 1072, 1098, 1129, 1184, 1224, 1236, 1260, 1306, 1352, 1355, 1368, 1383, 1401, 1413, 1452, 1463, 1479, 1485, 1487, 1493, 1814, 2177, 3061, 3066, 3066, 3070, 3102, 3110, 3131, 3142, 3170, 3184, 3189, 3462
Zero-point energy: 5.301 eV
Entropy at 298.15 K (vibrations below 60 cm^-1 counted as 60): 515.6 J/(mol K)
Rotational constants (GHz): 0.849, 0.605, 0.452

**C#CCC[C@@H](OC(C)=O)c1ccc(C#N)cc1, C14H13NO2**

Vibrational wavenumbers, cm⁻¹: 32, 36, 42, 43, 62, 78, 94, 122, 137, 165, 225, 233, 267, 306, 310, 343, 386, 406, 449, 504, 528, 554, 563, 582, 612, 647, 651, 658, 674, 709, 750, 803, 847, 856, 859, 888, 922, 977, 992, 1004, 1031, 1040, 1055, 1070, 1075, 1118, 1131, 1196, 1200, 1220, 1230, 1264, 1274, 1311, 1333, 1338, 1365, 1389, 1400, 1413, 1451, 1481, 1484, 1488, 1493, 1548, 1615, 1661, 1806, 2175, 2280, 3051, 3053, 3066, 3092, 3098, 3112, 3142, 3182, 3188, 3193, 3210, 3212, 3460
Zero-point energy: 6.404 eV
Entropy at 298.15 K (vibrations below 60 cm^-1 counted as 60): 556.8 J/(mol K)
Rotational constants (GHz): 0.567, 0.329, 0.246